Computed geometry of O=C(O)N([SiH3])C(=O)O, C2H5NO4Si (isolated molecules, Å, at the energy minimum)

Rotational constants (GHz): 2.148, 1.866, 1.011

13
O=C(O)N([SiH3])C(=O)O
O 0.1701 2.0300 1.0096
O 1.7238 -0.7860 -1.4009
C 1.3634 0.1289 -0.7044
C -0.3894 0.9781 0.7535
O 2.0585 1.2254 -0.5046
H -1.9231 -1.6122 0.1926
Si -0.6331 -1.5816 -0.5039
H -0.8421 -1.6202 -1.9527
H 1.5503 1.8098 0.1024
H -1.8322 1.4187 1.8209
H 0.2308 -2.6580 -0.0142
N 0.1037 -0.0026 -0.0660
O -1.5809 0.6695 1.2676